Deprotonation enthalpies (calculated, gas phase, 298.15 K, from a machine-learned potential, ±0.5 kcal/mol):

CC(C)CCC(C)O:

ion formed: atom; deprotonation enthalpy (kcal/mol)
CC(C)CCC(C)[O-]: O; 373.0

CC(C)CCC(C)[N+](=O)[O-]:

C[C-](CCC(C)C)[N+](=O)[O-]: C; 354.7

CC(C=O)CCC(N)=O:

C[C-](C=O)CCC(N)=O: C; 346.2
CC(C=O)CCC([NH-])=O: N; 356.3
CC(C=O)C[CH-]C(N)=O: C; 366.8

CC(C=O)CCC1CC1:

C[C-](C=O)CCC1CC1: C; 363.0

CC(C=O)CCC=O:

CC(C=O)C[CH-]C=O: C; 355.9
C[C-](C=O)CCC=O: C; 356.3

CC(C=O)CCCO:

C[C-](C=O)CCCO: C; 349.2
CC(C=O)CCC[O-]: O; 369.0

CC(C=O)CCN(C)C:

C[C-](C=O)CCN(C)C: C; 364.2

CC(C=O)CC[N+](=O)[O-]:

CC(C=O)C[CH-][N+](=O)[O-]: C; 348.4
C[C-](C=O)CC[N+](=O)[O-]: C; 351.7

CC(C=[N+]=[N-])CC[N+](=O)[O-]:

CC(C=[N+]=[N-])C[CH-][N+](=O)[O-]: C; 349.8

CC(CCBr)C(=O)O:

CC(CCBr)C(=O)[O-]: O; 338.6
C[C-](CCBr)C(=O)O: C; 360.0

CC(CCBr)C(N)=O:

CC(CCBr)C([NH-])=O: N; 354.1
C[C-](CCBr)C(N)=O: C; 367.2